Enthalpies of homolysis of CC#CCC(C)OC(=O)C[SiH3], calculated (gas phase, 298.15 K, machine-learned potential, ±0.5 kcal/mol)

{"bond": "C-C", "radicals_formed": "[CH3] (methyl radical) + [C]#CCC(C)OC(=O)C[SiH3]", "enthalpy_of_homolysis_kcal_per_mol": 125.8}
{"bond": "C-C", "radicals_formed": "[C]#CC + [CH2]C(C)OC(=O)C[SiH3]", "enthalpy_of_homolysis_kcal_per_mol": 125.8}
{"bond": "C-H", "radicals_formed": "[CH2]C(CC#CC)OC(=O)C[SiH3] + [H] (hydrogen atom)", "enthalpy_of_homolysis_kcal_per_mol": 103.4}
{"bond": "C-O", "radicals_formed": "CC#CCC(C)[O] + O=[C]C[SiH3]", "enthalpy_of_homolysis_kcal_per_mol": 100.9}
{"bond": "C-H", "radicals_formed": "CC#CC[C](C)OC(=O)C[SiH3] + [H] (hydrogen atom)", "enthalpy_of_homolysis_kcal_per_mol": 99.5}
{"bond": "C-H", "radicals_formed": "CC#CCC(C)OC(=O)[CH][SiH3] + [H] (hydrogen atom)", "enthalpy_of_homolysis_kcal_per_mol": 96.7}
{"bond": "Si-H", "radicals_formed": "CC#CCC(C)OC(=O)C[SiH2] + [H] (hydrogen atom)", "enthalpy_of_homolysis_kcal_per_mol": 93.1}
{"bond": "C-C", "radicals_formed": "CC#CCC(C)O[C]=O + [CH2][SiH3]", "enthalpy_of_homolysis_kcal_per_mol": 92.5}
{"bond": "C-C", "radicals_formed": "CC#CC[CH]OC(=O)C[SiH3] + [CH3] (methyl radical)", "enthalpy_of_homolysis_kcal_per_mol": 91.9}
{"bond": "C-O", "radicals_formed": "CC#CC[CH]C + [O]C(=O)C[SiH3]", "enthalpy_of_homolysis_kcal_per_mol": 91.7}
{"bond": "C-H", "radicals_formed": "[CH2]C#CCC(C)OC(=O)C[SiH3] + [H] (hydrogen atom)", "enthalpy_of_homolysis_kcal_per_mol": 91.0}
{"bond": "C-H", "radicals_formed": "CC#C[CH]C(C)OC(=O)C[SiH3] + [H] (hydrogen atom)", "enthalpy_of_homolysis_kcal_per_mol": 89.7}
{"bond": "C-Si", "radicals_formed": "[CH2]C(=O)OC(C)CC#CC + [SiH3]", "enthalpy_of_homolysis_kcal_per_mol": 84.4}
{"bond": "C-C", "radicals_formed": "[CH2]C#CC + C[CH]OC(=O)C[SiH3]", "enthalpy_of_homolysis_kcal_per_mol": 78.4}